Conformers, calculated (isolated molecules, atoms numbered as in the SMILES, hydrogens last, ±0.4 kJ/mol)

C(=C/[C@]12CCCCO[C@H]1CCO2)/[C@H]1CCC[C@H]2CCC[C@@H]21:

conformer	shape	relative energy (kJ/mol)
1	C1-C2-C3-C4 -133°; C2-C1-C13-C14 93°; C1 on C13 equatorial; C18 on C17 equatorial; C20 on C21 equatorial	0.0
2	C1-C2-C3-C4 -75°; C2-C1-C13-C14 118°; C1 on C13 equatorial; C18 on C17 equatorial; C20 on C21 equatorial	1.9
3	C1-C2-C3-C4 -97°; C2-C1-C13-C14 -74°; C1 on C13 equatorial; C18 on C17 equatorial; C20 on C21 equatorial	18.9
4	C1-C2-C3-C4 14°; C2-C1-C13-C14 117°; C1 on C13 equatorial; C18 on C17 equatorial; C20 on C21 equatorial	21.8

C(=C/[C@]12CCCCO[C@H]1CCO2)/[C@@H]1CCC[C@H]2CCC[C@@H]21:

conformer	shape	relative energy (kJ/mol)
1	C1-C2-C3-C4 66°; C2-C1-C13-C14 -114°; C1 on C13 axial; C18 on C17 equatorial; C20 on C21 equatorial	0.0
2	C1-C2-C3-C4 -84°; C2-C1-C13-C14 -104°; C1 on C13 axial; C18 on C17 equatorial; C20 on C21 equatorial	1.4
3	C1-C2-C3-C4 -121°; C2-C1-C13-C14 -139°; C1 on C13 axial; C18 on C17 equatorial; C20 on C21 equatorial	1.8
4	C1-C2-C3-C4 -169°; C2-C1-C13-C14 -121°; C1 on C13 axial; C18 on C17 equatorial; C20 on C21 equatorial	5.8

C(=C/[C@]12CCCCO[C@H]1CCO2)/[C@@H]1CCC[C@@H]2CCC[C@@H]21:

conformer	shape	relative energy (kJ/mol)
1	C1-C2-C3-C4 -69°; C2-C1-C13-C14 -125°; C1 on C13 equatorial; C18 on C17 equatorial; C20 on C21 axial	0.0
2	C1-C2-C3-C4 -145°; C2-C1-C13-C14 -129°; C1 on C13 equatorial; C18 on C17 equatorial; C20 on C21 axial	3.1
3	C1-C2-C3-C4 -82°; C2-C1-C13-C14 -120°; C1 on C13 equatorial; C18 on C17 equatorial; C20 on C21 axial	5.7
4	C1-C2-C3-C4 -80°; C2-C1-C13-C14 -125°; C1 on C13 equatorial; C18 on C17 equatorial; C20 on C21 axial	5.8
5	C1-C2-C3-C4 -100°; C2-C1-C13-C14 -156°; C1 on C13 equatorial; C18 on C17 equatorial; C20 on C21 axial	7.9

NC(=O)c1ccc(O)[nH]1:

conformer	shape	relative energy (kJ/mol)
1	H10-N1-C2-O3 11°; N1-C2-C4-C5 0°; C6-C7-O8-H14 -1°	0.0
2	H10-N1-C2-O3 -1°; N1-C2-C4-C5 -1°; C6-C7-O8-H14 177°	9.7
3	H10-N1-C2-O3 -147°; N1-C2-C4-C5 -163°; C6-C7-O8-H14 -5°	18.6

CC(=O)CC[P@H]Cc1ccccc1:

conformer	shape	relative energy (kJ/mol)
1	C1-C2-C4-C5 178°; C2-C4-C5-P6 -167°; C4-C5-P6-C7 83°; C5-P6-C7-C8 -44°; P6-C7-C8-C9 -81°	0.0
2	C1-C2-C4-C5 -177°; C2-C4-C5-P6 176°; C4-C5-P6-C7 -93°; C5-P6-C7-C8 63°; P6-C7-C8-C9 69°	0.3
3	C1-C2-C4-C5 173°; C2-C4-C5-P6 173°; C4-C5-P6-C7 171°; C5-P6-C7-C8 -51°; P6-C7-C8-C9 97°	1.8
4	C1-C2-C4-C5 -178°; C2-C4-C5-P6 -175°; C4-C5-P6-C7 -76°; C5-P6-C7-C8 -43°; P6-C7-C8-C9 104°	2.0
5	C1-C2-C4-C5 -88°; C2-C4-C5-P6 -180°; C4-C5-P6-C7 -76°; C5-P6-C7-C8 -43°; P6-C7-C8-C9 -72°	3.0

O=C(CS)[C@H](O)c1ccc(Cl)cc1:

conformer	shape	relative energy (kJ/mol)
1	O1-C2-C3-S4 -99°; C2-C3-S4-H16 61°; O1-C2-C5-O6 4°; C2-C5-O6-H18 0°; C2-C5-C7-C8 -100°; hydrogen bond O6-H···O1 1.98 Å	0.0
2	O1-C2-C3-S4 82°; C2-C3-S4-H16 74°; O1-C2-C5-O6 -3°; C2-C5-O6-H18 5°; C2-C5-C7-C8 -97°; hydrogen bond O6-H···O1 1.97 Å	2.7
3	O1-C2-C3-S4 -29°; C2-C3-S4-H16 38°; O1-C2-C5-O6 -3°; C2-C5-O6-H18 7°; C2-C5-C7-C8 -101°; hydrogen bond O6-H···O1 1.99 Å	3.5
4	O1-C2-C3-S4 22°; C2-C3-S4-H16 -36°; O1-C2-C5-O6 7°; C2-C5-O6-H18 -3°; C2-C5-C7-C8 -107°; hydrogen bond O6-H···O1 1.98 Å	4.6
5	O1-C2-C3-S4 39°; C2-C3-S4-H16 -45°; O1-C2-C5-O6 8°; C2-C5-O6-H18 -4°; C2-C5-C7-C8 -112°; hydrogen bond O6-H···O1 1.99 Å	4.9